Bond strengths (computed, isolated molecules, 298.15 K, ±2 kJ/mol)

C=CC(Cl)CO

bond,radicals formed,bond dissociation enthalpy (kJ/mol)
C-C,C=C[CH]Cl + [CH2]O,304.7
C-Cl,C=C[CH]CO + [Cl],305.2
C-H,C=C[C](Cl)CO + [H],354.5
C-H,C=CC(Cl)[CH]O + [H],396.5
C-O,[CH2]C(Cl)C=C + [OH],398.6
C-C,[CH]=C + OC[CH]Cl,418.9
O-H,C=CC(Cl)C[O] + [H],448.0
C-H,C=[C]C(Cl)CO + [H],452.3
C-H,[CH]=CC(Cl)CO + [H],467.2

CC(=O)Nc1cccc(OCS(C)(=O)=O)c1

bond,radicals formed,bond dissociation enthalpy (kJ/mol)
C-S,[CH2]Oc1cccc(NC(C)=O)c1 + C[S](=O)=O,276.8
C-O,CC(=O)Nc1cccc([O])c1 + [CH2]S(C)(=O)=O,277.4
C-S,CC(=O)Nc1cccc(OC[S](=O)=O)c1 + [CH3],296.7
C-N,C[C]=O + CS(=O)(=O)COc1cccc([NH])c1,350.1
C-C,[CH3] + CS(=O)(=O)COc1cccc(N[C]=O)c1,369.0
C-H,CC(=O)Nc1cccc(O[CH]S(C)(=O)=O)c1 + [H],403.0
N-H,CC(=O)[N]c1cccc(OCS(C)(=O)=O)c1 + [H],406.1
C-H,[CH2]C(=O)Nc1cccc(OCS(C)(=O)=O)c1 + [H],409.9
C-O,CC(=O)Nc1c[c]ccc1 + CS(=O)(=O)C[O],429.5
C-H,[CH2]S(=O)(=O)COc1cccc(NC(C)=O)c1 + [H],436.4
C-N,CC([NH])=O + CS(=O)(=O)COc1c[c]ccc1,461.9
C-H,CC(=O)Nc1[c]c(OCS(C)(=O)=O)ccc1 + [H],464.7
C-H,CC(=O)Nc1c[c]cc(OCS(C)(=O)=O)c1 + [H],472.1
C-H,CC(=O)Nc1[c]ccc(OCS(C)(=O)=O)c1 + [H],479.7
C-H,CC(=O)Nc1cc[c]c(OCS(C)(=O)=O)c1 + [H],480.6